## Reaction enthalpies from bond strengths, computed (isolated molecules, 298.15 K, bond dissociation enthalpies in kcal/mol, ±0.5 kcal/mol)

C#CC1CCN(F)CC1 + hydrogen sulfide (S) -> mercaptoacetylene (C#CS) + FN1CCCCC1; broken C-C in C#CC1CCN(F)CC1 123.1, S-H in hydrogen sulfide (S) 90.9; formed C-S in mercaptoacetylene (C#CS) 107.5, C-H in FN1CCCCC1 99.5; ΔH 214.0 - 207.0 = 7.0 kcal/mol

C#CC1CCN(N(C)C)CC1 + water (O) -> CN(C)N1CCC(O)CC1 + acetylene (C#C); broken C-C in C#CC1CCN(N(C)C)CC1 124.6, O-H in water (O) 118.6; formed C-O in CN(C)N1CCC(O)CC1 95.8, C-H in acetylene (C#C) 133.2; ΔH 243.2 - 229.0 = 14.2 kcal/mol